**Tautomeric equilibria, calculated (gas phase, 298.15 K, machine-learned potential, ±0.4 kcal/mol)**

| tautomer A | tautomer B | ΔH (A to B) (kcal/mol) | ΔG (A to B) (kcal/mol) | B at equilibrium (%) |
| --- | --- | --- | --- | --- |
| N=c1nc(Cl)cc[nH]1 | Nc1nccc(Cl)n1 | -16.4 | -16.3 | >99 |
| N=c1nccc(Cl)[nH]1 | Nc1nccc(Cl)n1 | -20.2 | -20.1 | >99 |
| O=Cc1ccnc(=O)[nH]1 | O=Cc1ccnc(O)n1 | -2.6 | -2.5 | 98 |
| O=Cc1cc[nH]c(=O)n1 | O=Cc1ccnc(O)n1 | -2.7 | -2.4 | 98 |
| O=Cc1cc[nH]c(=S)n1 | O=Cc1ccnc(S)n1 | -6.8 | -6.9 | >99 |
| O=Cc1ccnc(=S)[nH]1 | O=Cc1ccnc(S)n1 | -7.4 | -7.5 | >99 |
| O=Cc1nc(=O)cc[nH]1 | O=Cc1nccc(O)n1 | -4.0 | -3.9 | >99 |
| O=Cc1nccc(=O)[nH]1 | O=Cc1nccc(O)n1 | 3.9 | 3.8 | <1 |